**Conformers, computed (isolated molecules, atoms numbered as in the SMILES, hydrogens last, ±0.4 kJ/mol)**

C=C[C@@H](Br)S/C=C\CCO

conformer: shape | relative energy (kJ/mol)
1: C1-C2-C3-Br4 115°; C2-C3-S5-C6 175°; C3-S5-C6-C7 -149°; C6-C7-C8-C9 -98°; C7-C8-C9-O10 63° | 0.00
2: C1-C2-C3-Br4 117°; C2-C3-S5-C6 -173°; C3-S5-C6-C7 -78°; C6-C7-C8-C9 112°; C7-C8-C9-O10 -65° | 0.26
3: C1-C2-C3-Br4 113°; C2-C3-S5-C6 -59°; C3-S5-C6-C7 147°; C6-C7-C8-C9 98°; C7-C8-C9-O10 -63° | 0.81
4: C1-C2-C3-Br4 114°; C2-C3-S5-C6 174°; C3-S5-C6-C7 -180°; C6-C7-C8-C9 -118°; C7-C8-C9-O10 -63° | 5.98
5: C1-C2-C3-Br4 114°; C2-C3-S5-C6 174°; C3-S5-C6-C7 174°; C6-C7-C8-C9 108°; C7-C8-C9-O10 63° | 6.23

C=C[C@@H](Br)S/C=C/Cc1ccccc1

1: C1-C2-C3-Br4 127°; C2-C3-S5-C6 63°; C3-S5-C6-C7 136°; C6-C7-C8-C9 4°; C7-C8-C9-C10 87° | 0.00
2: C1-C2-C3-Br4 113°; C2-C3-S5-C6 -59°; C3-S5-C6-C7 116°; C6-C7-C8-C9 112°; C7-C8-C9-C10 106° | 0.25
3: C1-C2-C3-Br4 118°; C2-C3-S5-C6 180°; C3-S5-C6-C7 -122°; C6-C7-C8-C9 -115°; C7-C8-C9-C10 78° | 0.91
4: C1-C2-C3-Br4 115°; C2-C3-S5-C6 178°; C3-S5-C6-C7 -134°; C6-C7-C8-C9 116°; C7-C8-C9-C10 -79° | 1.11
5: C1-C2-C3-Br4 113°; C2-C3-S5-C6 -60°; C3-S5-C6-C7 134°; C6-C7-C8-C9 -114°; C7-C8-C9-C10 61° | 1.38

C=C[C@@H](Br)S/C=C/c1cccs1

1: C1-C2-C3-Br4 115°; C2-C3-S5-C6 -60°; C3-S5-C6-C7 137°; C6-C7-C8-C9 176° | 0.00
2: C1-C2-C3-Br4 -12°; C2-C3-S5-C6 -59°; C3-S5-C6-C7 -133°; C6-C7-C8-C9 -174° | 0.91
3: C1-C2-C3-Br4 116°; C2-C3-S5-C6 175°; C3-S5-C6-C7 140°; C6-C7-C8-C9 176° | 1.00
4: C1-C2-C3-Br4 -6°; C2-C3-S5-C6 -59°; C3-S5-C6-C7 -178°; C6-C7-C8-C9 -180° | 3.49
5: C1-C2-C3-Br4 114°; C2-C3-S5-C6 -59°; C3-S5-C6-C7 136°; C6-C7-C8-C9 -14° | 3.93

C=C[C@@H](Br)S/C=C\c1cccs1

1: C1-C2-C3-Br4 115°; C2-C3-S5-C6 175°; C3-S5-C6-C7 174°; C6-C7-C8-C9 10° | 0.00
2: C1-C2-C3-Br4 -6°; C2-C3-S5-C6 -59°; C3-S5-C6-C7 -168°; C6-C7-C8-C9 -14° | 0.77
3: C1-C2-C3-Br4 -3°; C2-C3-S5-C6 -58°; C3-S5-C6-C7 166°; C6-C7-C8-C9 13° | 0.80
4: C1-C2-C3-Br4 114°; C2-C3-S5-C6 -61°; C3-S5-C6-C7 158°; C6-C7-C8-C9 11° | 0.97
5: C1-C2-C3-Br4 113°; C2-C3-S5-C6 -61°; C3-S5-C6-C7 155°; C6-C7-C8-C9 17° | 1.06

C=C[C@@H](C#CC)S/C=C/C#CC

1: C1-C2-C3-C4 -7°; C2-C3-S7-C8 -68°; C3-S7-C8-C9 -149° | 0.00
2: C1-C2-C3-C4 -5°; C2-C3-S7-C8 -66°; C3-S7-C8-C9 178° | 1.18
3: C1-C2-C3-C4 130°; C2-C3-S7-C8 63°; C3-S7-C8-C9 146° | 2.57
4: C1-C2-C3-C4 -6°; C2-C3-S7-C8 172°; C3-S7-C8-C9 -146° | 3.46
5: C1-C2-C3-C4 -6°; C2-C3-S7-C8 175°; C3-S7-C8-C9 -148° | 3.52

C=C[C@@H](C#CC)S/C=C\C#CC

1: C1-C2-C3-C4 -5°; C2-C3-S7-C8 -66°; C3-S7-C8-C9 177° | 0.00
2: C1-C2-C3-C4 126°; C2-C3-S7-C8 63°; C3-S7-C8-C9 173° | 3.30
3: C1-C2-C3-C4 125°; C2-C3-S7-C8 63°; C3-S7-C8-C9 177° | 3.37
4: C1-C2-C3-C4 -5°; C2-C3-S7-C8 170°; C3-S7-C8-C9 -176° | 4.04
5: C1-C2-C3-C4 121°; C2-C3-S7-C8 -73°; C3-S7-C8-C9 166° | 6.42